Calculated binding of pairs of molecules (isolated molecules, best geometry found, against the relaxed molecules far apart, machine-learned potential, ±0.1 kcal/mol)

| pair | binding energy (kcal/mol) | closest contact |
| --- | --- | --- |
| C=CC(=C)CC with N#Cc1ccccc1 | 4.1 | H···H 2.91 Å |
| CC[C@@H](Cl)SC with CNC(C)=O | 4.4 | H···O 2.40 Å |
| CP(C)CCCl with CSC | 4.8 | H···H 2.82 Å |
| Cl[C@@H]1CCCO1 with CC=O | 5.1 | H···O 2.55 Å |
| C#CC[C@@H](N)O with COC | 6.3 | H···O 1.85 Å |
| CC(N)=O with O=S=O | 8.4 | H···O 2.11 Å |